# Bond lengths and angles, computed (isolated molecules, atoms numbered as in the SMILES, hydrogens last)

## CS[C@]12NSC[C@H]1O[C@@H](OCc1ccc3ncsc3c1)S2

{"bond": "C1-S2", "length_angstrom": 1.800}
{"bond": "S2-C3", "length_angstrom": 1.807}
{"bond": "C3-N4", "length_angstrom": 1.457}
{"bond": "N4-S5", "length_angstrom": 1.714}
{"bond": "S5-C6", "length_angstrom": 1.817}
{"bond": "C6-C7", "length_angstrom": 1.542}
{"bond": "C7-O8", "length_angstrom": 1.413}
{"bond": "O8-C9", "length_angstrom": 1.398}
{"bond": "C9-O10", "length_angstrom": 1.394}
{"bond": "O10-C11", "length_angstrom": 1.425}
{"bond": "C11-C12", "length_angstrom": 1.500}
{"bond": "C12:C13", "length_angstrom": 1.408}
{"bond": "C13:C14", "length_angstrom": 1.380}
{"bond": "C14:C15", "length_angstrom": 1.399}
{"bond": "C15:N16", "length_angstrom": 1.385}
{"bond": "N16:C17", "length_angstrom": 1.292}
{"bond": "C17:S18", "length_angstrom": 1.739}
{"bond": "S18:C19", "length_angstrom": 1.728}
{"bond": "C19:C20", "length_angstrom": 1.397}
{"bond": "C9-S21", "length_angstrom": 1.811}
{"bond": "C7-C3", "length_angstrom": 1.559}
{"bond": "C20:C12", "length_angstrom": 1.384}
{"bond": "S21-C3", "length_angstrom": 1.822}
{"bond": "C19:C15", "length_angstrom": 1.404}

{"angle": "C1-S2-C3", "value_degrees": 99.9}
{"angle": "S2-C3-N4", "value_degrees": 109.9}
{"angle": "S2-C3-C7", "value_degrees": 108.8}
{"angle": "S2-C3-S21", "value_degrees": 113.8}
{"angle": "N4-C3-C7", "value_degrees": 109.8}
{"angle": "N4-C3-S21", "value_degrees": 110.0}
{"angle": "C7-C3-S21", "value_degrees": 104.4}
{"angle": "C3-N4-S5", "value_degrees": 107.3}
{"angle": "N4-S5-C6", "value_degrees": 93.5}
{"angle": "S5-C6-C7", "value_degrees": 106.4}
{"angle": "C6-C7-O8", "value_degrees": 115.0}
{"angle": "C6-C7-C3", "value_degrees": 108.0}
{"angle": "O8-C7-C3", "value_degrees": 108.9}
{"angle": "C7-O8-C9", "value_degrees": 112.0}

## CS[C@]12NSC[C@@H]1O[C@H](OCc1ccc3ncsc3c1)S2

{"bond": "C1-S2", "length_angstrom": 1.797}
{"bond": "S2-C3", "length_angstrom": 1.820}
{"bond": "C3-N4", "length_angstrom": 1.454}
{"bond": "N4-S5", "length_angstrom": 1.762}
{"bond": "S5-C6", "length_angstrom": 1.846}
{"bond": "C6-C7", "length_angstrom": 1.508}
{"bond": "C7-O8", "length_angstrom": 1.402}
{"bond": "O8-C9", "length_angstrom": 1.412}
{"bond": "C9-O10", "length_angstrom": 1.360}
{"bond": "O10-C11", "length_angstrom": 1.434}
{"bond": "C11-C12", "length_angstrom": 1.506}
{"bond": "C12:C13", "length_angstrom": 1.407}
{"bond": "C13:C14", "length_angstrom": 1.381}
{"bond": "C14:C15", "length_angstrom": 1.399}
{"bond": "C15:N16", "length_angstrom": 1.386}
{"bond": "N16:C17", "length_angstrom": 1.291}
{"bond": "C17:S18", "length_angstrom": 1.740}
{"bond": "S18:C19", "length_angstrom": 1.728}
{"bond": "C19:C20", "length_angstrom": 1.395}
{"bond": "C9-S21", "length_angstrom": 1.906}
{"bond": "C7-C3", "length_angstrom": 1.531}
{"bond": "C20:C12", "length_angstrom": 1.384}
{"bond": "S21-C3", "length_angstrom": 1.804}
{"bond": "C19:C15", "length_angstrom": 1.404}

{"angle": "C1-S2-C3", "value_degrees": 97.7}
{"angle": "S2-C3-N4", "value_degrees": 110.0}
{"angle": "S2-C3-C7", "value_degrees": 110.7}
{"angle": "S2-C3-S21", "value_degrees": 112.7}
{"angle": "N4-C3-C7", "value_degrees": 104.7}
{"angle": "N4-C3-S21", "value_degrees": 117.1}
{"angle": "C7-C3-S21", "value_degrees": 100.8}
{"angle": "C3-N4-S5", "value_degrees": 104.3}
{"angle": "N4-S5-C6", "value_degrees": 96.8}
{"angle": "S5-C6-C7", "value_degrees": 100.2}
{"angle": "C6-C7-O8", "value_degrees": 119.7}
{"angle": "C6-C7-C3", "value_degrees": 106.3}
{"angle": "O8-C7-C3", "value_degrees": 107.5}
{"angle": "C7-O8-C9", "value_degrees": 106.3}

## CS[C@]12NSC[C@@H]1O[C@@H](OCc1ccc3ncsc3c1)S2

{"bond": "C1-S2", "length_angstrom": 1.796}
{"bond": "S2-C3", "length_angstrom": 1.817}
{"bond": "C3-N4", "length_angstrom": 1.452}
{"bond": "N4-S5", "length_angstrom": 1.761}
{"bond": "S5-C6", "length_angstrom": 1.847}
{"bond": "C6-C7", "length_angstrom": 1.508}
{"bond": "C7-O8", "length_angstrom": 1.407}
{"bond": "O8-C9", "length_angstrom": 1.413}
{"bond": "C9-O10", "length_angstrom": 1.389}
{"bond": "O10-C11", "length_angstrom": 1.434}
{"bond": "C11-C12", "length_angstrom": 1.504}
{"bond": "C12:C13", "length_angstrom": 1.409}
{"bond": "C13:C14", "length_angstrom": 1.379}
{"bond": "C14:C15", "length_angstrom": 1.400}
{"bond": "C15:N16", "length_angstrom": 1.384}
{"bond": "N16:C17", "length_angstrom": 1.292}
{"bond": "C17:S18", "length_angstrom": 1.738}
{"bond": "S18:C19", "length_angstrom": 1.727}
{"bond": "C19:C20", "length_angstrom": 1.398}
{"bond": "C9-S21", "length_angstrom": 1.853}
{"bond": "C7-C3", "length_angstrom": 1.528}
{"bond": "C20:C12", "length_angstrom": 1.384}
{"bond": "S21-C3", "length_angstrom": 1.812}
{"bond": "C19:C15", "length_angstrom": 1.404}

{"angle": "C1-S2-C3", "value_degrees": 97.6}
{"angle": "S2-C3-N4", "value_degrees": 111.2}
{"angle": "S2-C3-C7", "value_degrees": 110.4}
{"angle": "S2-C3-S21", "value_degrees": 112.1}
{"angle": "N4-C3-C7", "value_degrees": 105.0}
{"angle": "N4-C3-S21", "value_degrees": 116.7}
{"angle": "C7-C3-S21", "value_degrees": 100.4}
{"angle": "C3-N4-S5", "value_degrees": 104.1}
{"angle": "N4-S5-C6", "value_degrees": 96.8}
{"angle": "S5-C6-C7", "value_degrees": 100.4}
{"angle": "C6-C7-O8", "value_degrees": 119.5}
{"angle": "C6-C7-C3", "value_degrees": 106.2}
{"angle": "O8-C7-C3", "value_degrees": 106.2}
{"angle": "C7-O8-C9", "value_degrees": 106.3}